Bonds broken and formed, calculated (isolated molecules, 298.15 K, bond dissociation enthalpies in kcal/mol, ±0.5 kcal/mol)

CC(=O)NC1CCN=N1 + hydrogen fluoride, F → FC1CCN=N1 + acetamide, CC(N)=O
Broken: C-N in CC(=O)NC1CCN=N1 82.7, F-H in hydrogen fluoride, F 136.3
Formed: C-F in FC1CCN=N1 99.4, N-H in acetamide, CC(N)=O 111.6
ΔH = 219.0 - 211.0 = 8.0 kcal/mol